Calculated conformers of C=CCCN(C=O)CC (isolated molecules, atoms numbered as in the SMILES, hydrogens last, ±0.1 kcal/mol)

| conformer | shape | relative energy (kcal/mol) |
| --- | --- | --- |
| 1 | C1-C2-C3-C4 -112°; C2-C3-C4-N5 64°; C3-C4-N5-C6 78°; C4-N5-C6-O7 1°; C4-N5-C8-C9 -76° | 0.00 |
| 2 | C1-C2-C3-C4 -124°; C2-C3-C4-N5 54°; C3-C4-N5-C6 -106°; C4-N5-C6-O7 -4°; C4-N5-C8-C9 65° | 0.06 |
| 3 | C1-C2-C3-C4 115°; C2-C3-C4-N5 176°; C3-C4-N5-C6 -79°; C4-N5-C6-O7 2°; C4-N5-C8-C9 -66° | 0.26 |
| 4 | C1-C2-C3-C4 116°; C2-C3-C4-N5 179°; C3-C4-N5-C6 -83°; C4-N5-C6-O7 -2°; C4-N5-C8-C9 77° | 0.28 |
| 5 | C1-C2-C3-C4 116°; C2-C3-C4-N5 62°; C3-C4-N5-C6 -108°; C4-N5-C6-O7 -178°; C4-N5-C8-C9 89° | 0.37 |